Computed conformers (isolated molecules, atoms numbered as in the SMILES, hydrogens last, machine-learned potential, ±0.4 kJ/mol):

**CP(C)C[Si](C)(C)[C@H]1C[C@H]1NC[C@]1(/C=N/O)CCNC1**

conformer	shape	relative energy (kJ/mol)
1	C1-P2-C4-Si5 168°; P2-C4-Si5-C6 -59°; C4-Si5-C8-C9 -16°; C9-C10-N11-C12 -88°; C10-N11-C12-C13 159°	0.0
2	C1-P2-C4-Si5 -90°; P2-C4-Si5-C6 54°; C4-Si5-C8-C9 111°; C9-C10-N11-C12 -83°; C10-N11-C12-C13 -163°	3.3
3	C1-P2-C4-Si5 -89°; P2-C4-Si5-C6 158°; C4-Si5-C8-C9 105°; C9-C10-N11-C12 -87°; C10-N11-C12-C13 170°	5.1
4	C1-P2-C4-Si5 171°; P2-C4-Si5-C6 52°; C4-Si5-C8-C9 107°; C9-C10-N11-C12 166°; C10-N11-C12-C13 85°	9.2
5	C1-P2-C4-Si5 172°; P2-C4-Si5-C6 -67°; C4-Si5-C8-C9 76°; C9-C10-N11-C12 152°; C10-N11-C12-C13 73°	9.9

**CP(C)C[Si](C)(C)[C@H]1C[C@H]1NC[C@@]1(/C=N/O)CCNC1**

conformer	shape	relative energy (kJ/mol)
1	C1-P2-C4-Si5 -174°; P2-C4-Si5-C6 -180°; C4-Si5-C8-C9 -128°; C9-C10-N11-C12 -87°; C10-N11-C12-C13 175°; hydrogen bond N11-H···N15 2.29 Å	0.0
2	C1-P2-C4-Si5 177°; P2-C4-Si5-C6 -61°; C4-Si5-C8-C9 -146°; C9-C10-N11-C12 -98°; C10-N11-C12-C13 82°	0.9
3	C1-P2-C4-Si5 83°; P2-C4-Si5-C6 -162°; C4-Si5-C8-C9 -31°; C9-C10-N11-C12 167°; C10-N11-C12-C13 -178°	3.3
4	C1-P2-C4-Si5 -176°; P2-C4-Si5-C6 -42°; C4-Si5-C8-C9 -23°; C9-C10-N11-C12 171°; C10-N11-C12-C13 -179°; hydrogen bond N11-H···N15 2.26 Å	5.2
5	C1-P2-C4-Si5 -87°; P2-C4-Si5-C6 176°; C4-Si5-C8-C9 95°; C9-C10-N11-C12 169°; C10-N11-C12-C13 -178°	14.0

**COC(=O)C[C@H](Br)Oc1ccccc1**

conformer	shape	relative energy (kJ/mol)
1	C1-O2-C3-O4 1°; O2-C3-C5-C6 -150°; C3-C5-C6-Br7 -169°; C5-C6-O8-C9 -163°; C6-O8-C9-C10 -6°	0.0
2	C1-O2-C3-O4 0°; O2-C3-C5-C6 -143°; C3-C5-C6-Br7 -172°; C5-C6-O8-C9 -162°; C6-O8-C9-C10 173°	0.2
3	C1-O2-C3-O4 0°; O2-C3-C5-C6 148°; C3-C5-C6-Br7 -69°; C5-C6-O8-C9 -165°; C6-O8-C9-C10 -1°	0.9
4	C1-O2-C3-O4 1°; O2-C3-C5-C6 44°; C3-C5-C6-Br7 -178°; C5-C6-O8-C9 -161°; C6-O8-C9-C10 -9°	1.7
5	C1-O2-C3-O4 -3°; O2-C3-C5-C6 -45°; C3-C5-C6-Br7 -60°; C5-C6-O8-C9 -164°; C6-O8-C9-C10 -4°	3.3